Computed electron affinities of radicals (gas phase, 298.15 K, from a machine-learned potential, ±0.6 kcal/mol)

radical,anion,electron affinity (kcal/mol)
COC(=O)c1ccc(C[NH])cc1,COC(=O)c1ccc(C[NH-])cc1,28.8
[CH2]C(=O)c1ccc(C(=O)OC)cc1,[CH2-]C(=O)c1ccc(C(=O)OC)cc1,53.2
COC(=O)c1ccc([CH]C#N)cc1,COC(=O)c1ccc([CH-]C#N)cc1,56.9